Conformers, calculated (isolated molecules, atoms numbered as in the SMILES, hydrogens last, ±0.4 kJ/mol)

O=Cc1cccc(/C=C\CS)c1

conformer	shape	ΔE (kJ/mol)
1	O1-C2-C3-C4 180°; C6-C7-C8-C9 38°; C8-C9-C10-S11 -110°; C9-C10-S11-H21 46°	0.00
2	O1-C2-C3-C4 179°; C6-C7-C8-C9 140°; C8-C9-C10-S11 114°; C9-C10-S11-H21 -59°	0.16
3	O1-C2-C3-C4 -1°; C6-C7-C8-C9 141°; C8-C9-C10-S11 102°; C9-C10-S11-H21 52°	0.53
4	O1-C2-C3-C4 -180°; C6-C7-C8-C9 138°; C8-C9-C10-S11 -126°; C9-C10-S11-H21 60°	0.54
5	O1-C2-C3-C4 -180°; C6-C7-C8-C9 -42°; C8-C9-C10-S11 102°; C9-C10-S11-H21 55°	1.03

O=[N+]([O-])C/C=C/c1cccc(C(F)(F)F)c1

conformer	shape	ΔE (kJ/mol)
1	O1-N2-C4-C5 127°; N2-C4-C5-C6 -119°; C5-C6-C7-C8 -13°; C10-C11-C12-F13 140°	0.00
2	O1-N2-C4-C5 53°; N2-C4-C5-C6 119°; C5-C6-C7-C8 0°; C10-C11-C12-F13 -32°	0.10
3	O1-N2-C4-C5 59°; N2-C4-C5-C6 118°; C5-C6-C7-C8 170°; C10-C11-C12-F13 80°	0.26
4	O1-N2-C4-C5 124°; N2-C4-C5-C6 -118°; C5-C6-C7-C8 172°; C10-C11-C12-F13 -37°	0.38
5	O1-N2-C4-C5 92°; N2-C4-C5-C6 2°; C5-C6-C7-C8 -163°; C10-C11-C12-F13 36°	4.65

O=[N+]([O-])C/C=C\c1cccc(CO)c1

conformer	shape	ΔE (kJ/mol)
1	O1-N2-C4-C5 58°; N2-C4-C5-C6 107°; C5-C6-C7-C8 133°; C10-C11-C12-O13 -111°; C11-C12-O13-H24 -64°	0.00
2	O1-N2-C4-C5 74°; N2-C4-C5-C6 111°; C5-C6-C7-C8 140°; C10-C11-C12-O13 48°; C11-C12-O13-H24 59°	1.57
3	O1-N2-C4-C5 100°; N2-C4-C5-C6 -112°; C5-C6-C7-C8 43°; C10-C11-C12-O13 139°; C11-C12-O13-H24 -58°	2.39
4	O1-N2-C4-C5 75°; N2-C4-C5-C6 112°; C5-C6-C7-C8 139°; C10-C11-C12-O13 9°; C11-C12-O13-H24 -177°	4.02
5	O1-N2-C4-C5 80°; N2-C4-C5-C6 112°; C5-C6-C7-C8 -42°; C10-C11-C12-O13 170°; C11-C12-O13-H24 175°	5.12

O=[N+]([O-])C/C=C/c1cccc(O)c1

conformer	shape	ΔE (kJ/mol)
1	O1-N2-C4-C5 58°; N2-C4-C5-C6 119°; C5-C6-C7-C8 -170°; C10-C11-O12-H21 -179°	0.00
2	O1-N2-C4-C5 59°; N2-C4-C5-C6 118°; C5-C6-C7-C8 10°; C10-C11-O12-H21 0°	0.39
3	O1-N2-C4-C5 63°; N2-C4-C5-C6 117°; C5-C6-C7-C8 169°; C10-C11-O12-H21 -1°	0.48
4	O1-N2-C4-C5 60°; N2-C4-C5-C6 117°; C5-C6-C7-C8 7°; C10-C11-O12-H21 180°	1.14

O=[N+]([O-])C/C=C\c1cccc(O)c1

conformer	shape	ΔE (kJ/mol)
1	O1-N2-C4-C5 -101°; N2-C4-C5-C6 111°; C5-C6-C7-C8 139°; C10-C11-O12-H21 -180°	0.00
2	O1-N2-C4-C5 82°; N2-C4-C5-C6 113°; C5-C6-C7-C8 -43°; C10-C11-O12-H21 0°	3.33
3	O1-N2-C4-C5 103°; N2-C4-C5-C6 -112°; C5-C6-C7-C8 43°; C10-C11-O12-H21 180°	3.80
4	O1-N2-C4-C5 83°; N2-C4-C5-C6 113°; C5-C6-C7-C8 139°; C10-C11-O12-H21 0°	4.72

O=[N+]([O-])C/C=C/c1cccc(S)c1

conformer	shape	ΔE (kJ/mol)
1	O1-N2-C4-C5 58°; N2-C4-C5-C6 118°; C5-C6-C7-C8 12°; C10-C11-S12-H21 -2°	0.00
2	O1-N2-C4-C5 119°; N2-C4-C5-C6 -117°; C5-C6-C7-C8 164°; C10-C11-S12-H21 174°	0.07
3	O1-N2-C4-C5 61°; N2-C4-C5-C6 117°; C5-C6-C7-C8 -8°; C10-C11-S12-H21 7°	0.14
4	O1-N2-C4-C5 -63°; N2-C4-C5-C6 -117°; C5-C6-C7-C8 -169°; C10-C11-S12-H21 -4°	0.28